**Calculated bond dissociation enthalpies of CC(=O)C1C=CC=CC=C1 (isolated molecules, 298.15 K, machine-learned potential, ±0.02 eV)**

bond: radicals formed, bond dissociation enthalpy (eV)
C-C: methyl radical ([CH3]) + O=[C]C1C=CC=CC=C1, 3.704
C-C: acetyl radical (C[C]=O) + [CH]1C=CC=CC=C1, 2.476
C-H: [CH2]C(=O)C1C=CC=CC=C1 + hydrogen atom ([H]), 4.167
C-H: CC(=O)[C]1C=CC=CC=C1 + hydrogen atom ([H]), 3.007
C-H: CC(=O)C1[C]=CC=CC=C1 + hydrogen atom ([H]), 4.744
C-H: CC(=O)C1C=[C]C=CC=C1 + hydrogen atom ([H]), 4.651
C-H: CC(=O)C1C=C[C]=CC=C1 + hydrogen atom ([H]), 4.701